Calculated bonds broken and formed (isolated molecules, 298.15 K, bond dissociation enthalpies in kJ/mol, ±3 kJ/mol)

CC(=O)c1ccccc1C(=O)c1cccc(C(=O)NC2CCC2)c1 + CCl -> C + CC(=O)c1cccc(Cl)c1C(=O)c1cccc(C(=O)NC2CCC2)c1: ΔH -12.7 kJ/mol
  broken: H-C in CC(=O)c1ccccc1C(=O)c1cccc(C(=O)NC2CCC2)c1 477.4, C-Cl in CCl 349.7
  formed: H-C in C 438.0, C-Cl in CC(=O)c1cccc(Cl)c1C(=O)c1cccc(C(=O)NC2CCC2)c1 401.8

NC(C(=O)O)C(=O)NCC(=O)O + O -> NC(C(=O)O)C(=O)NCO + O=CO: ΔH 55.9 kJ/mol
  broken: C-C in NC(C(=O)O)C(=O)NCC(=O)O 354.4, O-H in O 496.4
  formed: C-O in NC(C(=O)O)C(=O)NCO 383.3, C-H in O=CO 411.6